## Interaction energies of CC#CC(C)=N and CC(=O)O, N···H (calculated, gas phase, molecules kept rigid in the shapes that they have in contact, zero with the same shapes far apart, from a machine-learned potential, ±0.004 eV)

{"distance_angstrom": 1.37, "energy_ev": -0.160}
{"distance_angstrom": 1.57, "energy_ev": -0.446}
{"distance_angstrom": 1.77, "energy_ev": -0.506}
{"distance_angstrom": 1.97, "energy_ev": -0.474}
{"distance_angstrom": 2.17, "energy_ev": -0.409}
{"distance_angstrom": 2.47, "energy_ev": -0.306}
{"distance_angstrom": 2.77, "energy_ev": -0.222}
{"distance_angstrom": 3.27, "energy_ev": -0.129}
{"distance_angstrom": 3.77, "energy_ev": -0.077}
{"distance_angstrom": 4.77, "energy_ev": -0.031}
{"distance_angstrom": 5.77, "energy_ev": -0.014}
{"distance_angstrom": 7.77, "energy_ev": -0.005}